**Bond strengths of FC(F)(F)c1ccc(C(F)(F)F)nc1, calculated (gas phase, 298.15 K, from a machine-learned potential, ±2 kJ/mol)**

bond	radicals formed	bond dissociation enthalpy (kJ/mol)
C-F	fluorine atom, [F] + F[C](F)c1ccc(C(F)(F)F)nc1	493
C-C	F[C](F)F + FC(F)(F)c1cc[c]cn1	456
C-C	FC(F)(F)c1cc[c]nc1 + F[C](F)F	433
C-F	F[C](F)c1ccc(C(F)(F)F)cn1 + fluorine atom, [F]	493
C-H	FC(F)(F)c1[c]cc(C(F)(F)F)nc1 + hydrogen atom, [H]	478
C-H	FC(F)(F)c1c[c]c(C(F)(F)F)nc1 + hydrogen atom, [H]	482
C-H	FC(F)(F)c1[c]nc(C(F)(F)F)cc1 + hydrogen atom, [H]	456